**Calculated proton affinities of O=C(O)c1ccc2cc(Br)oc2c1 (gas phase, 298.15 K, from a machine-learned potential, ±0.6 kcal/mol)**

{"ion_formed": "OC(=[OH+])c1ccc2cc(Br)oc2c1", "atom": "O", "proton_affinity_kcal_per_mol": 200.4}